**Reaction enthalpies from bond strengths, calculated (gas phase, 298.15 K, bond dissociation enthalpies in kJ/mol, ±3 kJ/mol)**

N#CCC(=O)COC(F)(F)F + methane, C → COCC(=O)CC#N + fluoroform, FC(F)F; broken O-C in N#CCC(=O)COC(F)(F)F 429.0, C-H in methane, C 438.0; formed O-C in COCC(=O)CC#N 354.9, C-H in fluoroform, FC(F)F 446.1; ΔH 867.0 - 801.0 = 66.0 kJ/mol

O=C(Cc1ccco1)SCc1ccccc1 + chlorine, ClCl → chlorobenzene, Clc1ccccc1 + O=C(Cc1ccco1)SCCl; broken C-C in O=C(Cc1ccco1)SCc1ccccc1 405.2, Cl-Cl in chlorine, ClCl 242.0; formed C-Cl in chlorobenzene, Clc1ccccc1 405.4, C-Cl in O=C(Cc1ccco1)SCCl 317.3; ΔH 647.2 - 722.7 = -75.5 kJ/mol